A distorted molecule, calculated positions (Å), displacements from the relaxed shape (Å), forces (kcal/mol/Å, ±0.2) and work on the way back, half of force times distance (kcal/mol). Atoms in the order of the SMILES, hydrogens last

# N#Cc1cc(CC(=O)O)n[nH]1

16
positions, displacements, forces, work
N -2.850 3.055 1.830 0.078 0.036 -0.038 -92.0 105.0 33.6 2.3
C -2.170 2.221 1.546 -0.037 -0.007 -0.034 90.5 -100.8 -21.9 0.9
C -1.199 1.250 1.260 -0.045 -0.004 0.011 72.0 -67.3 -49.6 1.8
C -0.480 0.916 0.020 0.035 -0.057 -0.040 -54.1 38.8 63.5 3.3
C 0.334 -0.139 0.420 -0.007 -0.039 0.050 -12.7 32.0 -16.2 1.0
C 1.229 -0.700 -0.506 -0.082 0.120 -0.005 109.2 -127.3 2.0 12.1
C 0.751 -1.224 -1.791 -0.005 -0.021 0.057 -87.7 44.2 -68.6 2.2
O -0.308 -0.779 -2.304 -0.049 0.015 0.040 61.2 -38.9 24.4 1.3
O 1.564 -2.066 -2.469 -0.015 0.003 0.003 23.8 18.9 73.9 0.0
N 0.271 -0.520 1.708 0.038 -0.066 0.057 -16.6 24.5 -31.5 2.0
N -0.650 0.311 2.146 0.023 -0.067 -0.021 -72.3 44.8 108.8 3.5
H -0.613 1.464 -0.930 0.055 0.011 -0.042 7.2 -19.5 17.2 0.3
H 2.172 -0.199 -0.758 -0.020 0.003 -0.062 -7.0 13.0 7.0 0.1
H 1.684 -1.689 -0.007 0.017 0.024 -0.014 -16.9 43.7 -16.7 -0.5
H 1.178 -2.271 -3.280 -0.005 -0.023 0.054 -29.0 -7.6 -49.0 1.2
H -0.953 0.295 3.219 -0.018 -0.003 0.086 24.6 -3.4 -77.1 3.5

Sum of the work: 35.1 kcal/mol. Energy above the relaxed shape: 36.7 kcal/mol